Conformers, computed (gas phase, atoms numbered as in the SMILES, hydrogens last, ±0.1 kcal/mol)

O=C(c1nc(B(O)O)no1)N(c1cnsc1)C(F)(F)F

conformer	shape	ΔE (kcal/mol)
1	O1-C2-C3-N4 146°; N4-C5-B6-O7 2°; C5-B6-O7-H21 0°; C5-B6-O8-H22 0°; O1-C2-N11-C12 156°	0.00
2	O1-C2-C3-N4 145°; N4-C5-B6-O7 -178°; C5-B6-O7-H21 -180°; C5-B6-O8-H22 0°; O1-C2-N11-C12 154°	0.03
3	O1-C2-C3-N4 124°; N4-C5-B6-O7 0°; C5-B6-O7-H21 0°; C5-B6-O8-H22 0°; O1-C2-N11-C12 -15°	1.78
4	O1-C2-C3-N4 -55°; N4-C5-B6-O7 180°; C5-B6-O7-H21 0°; C5-B6-O8-H22 180°; O1-C2-N11-C12 -11°	2.92
5	O1-C2-C3-N4 140°; N4-C5-B6-O7 -180°; C5-B6-O7-H21 -180°; C5-B6-O8-H22 -180°; O1-C2-N11-C12 153°	5.50

O=C(c1nc[nH]c1O)c1ncsc1[C@@H](O)c1cccc2c1OCC2

conformer	shape	ΔE (kcal/mol)
1	O1-C2-C3-N4 -178°; N6-C7-O8-H27 179°; O1-C2-C9-N10 49°; S12-C13-C14-O15 89°; C13-C14-O15-H30 57°; hydrogen bond O8-H···O1 1.82 Å; hydrogen bond O15-H···N4 1.95 Å	0.00
2	O1-C2-C3-N4 175°; N6-C7-O8-H27 -177°; O1-C2-C9-N10 -40°; S12-C13-C14-O15 -81°; C13-C14-O15-H30 -69°; hydrogen bond O8-H···O1 1.79 Å; hydrogen bond O15-H···N4 1.94 Å	0.70
3	O1-C2-C3-N4 -5°; N6-C7-O8-H27 176°; O1-C2-C9-N10 -164°; S12-C13-C14-O15 123°; C13-C14-O15-H30 55°; hydrogen bond O8-H···N10 1.63 Å; hydrogen bond O15-H···O1 1.77 Å	1.10
4	O1-C2-C3-N4 1°; N6-C7-O8-H27 -180°; O1-C2-C9-N10 177°; S12-C13-C14-O15 -11°; C13-C14-O15-H30 166°; hydrogen bond O8-H···N10 1.64 Å	2.78

O=C(c1nc[nH]n1)[C@@H]1CNCC[C@@H]1CCCc1ncn[nH]1

conformer	shape	ΔE (kcal/mol)
1	O1-C2-C3-N4 10°; O1-C2-C8-C9 38°; C12-C13-C14-C15 165°; C13-C14-C15-C16 160°; C14-C15-C16-C17 -166°; C2 on C8 axial; C14 on C13 equatorial; hydrogen bond N6-H···N18 2.03 Å; hydrogen bond N10-H···O1 2.30 Å	0.00
2	O1-C2-C3-N4 -21°; O1-C2-C8-C9 96°; C12-C13-C14-C15 -168°; C13-C14-C15-C16 -60°; C14-C15-C16-C17 161°; C2 on C8 axial; C14 on C13 equatorial; hydrogen bond N21-H···N7 2.01 Å	3.62
3	O1-C2-C3-N4 -5°; O1-C2-C8-C9 82°; C12-C13-C14-C15 -180°; C13-C14-C15-C16 -56°; C14-C15-C16-C17 -54°; C2 on C8 axial; C14 on C13 equatorial	5.78
4	O1-C2-C3-N4 -175°; O1-C2-C8-C9 44°; C12-C13-C14-C15 63°; C13-C14-C15-C16 61°; C14-C15-C16-C17 57°; C2 on C8 axial; C14 on C13 equatorial	6.17
5	O1-C2-C3-N4 -177°; O1-C2-C8-C9 45°; C12-C13-C14-C15 64°; C13-C14-C15-C16 173°; C14-C15-C16-C17 -178°; C2 on C8 axial; C14 on C13 equatorial	6.56